Calculated heats of reaction (isolated molecules, 298.15 K, ±3 kJ/mol)

reaction: type | reaction enthalpy (kJ/mol) | Gibbs energy of reaction (kJ/mol)
CC(=O)CS(=O)(=O)NCCN + ClCl ⇌ NCCNS(=O)(=O)CC(=O)CCl + Cl: chlorination of a saturated carbon | -98.3 | -96.1